# Electron affinities of radicals (computed, gas phase, 298.15 K, from a machine-learned potential, ±0.03 eV)

radical,anion,electron affinity (eV)
CC(C)(C)c1nc(C=N[O])nnc1C(F)(F)F,CC(C)(C)c1nc(C=N[O-])nnc1C(F)(F)F,2.616